## Calculated bonds broken and formed (gas phase, 298.15 K, bond dissociation enthalpies in kcal/mol, ±0.5 kcal/mol)

N#CCC(O)CN + water (O) → N#CCC(O)C(N)O + hydrogen ([H][H])
Broken: C-H in N#CCC(O)CN 94.4, O-H in water (O) 118.6
Formed: C-O in N#CCC(O)C(N)O 95.9, H-H in hydrogen ([H][H]) 104.1
ΔH = 213.0 - 200.0 = 13.0 kcal/mol